Deprotonation enthalpies (calculated, isolated molecules, 298.15 K, ±0.5 kcal/mol):

C#Cc1cncc(SC)c1:

| ion formed | atom | deprotonation enthalpy (kcal/mol) |
| --- | --- | --- |
| [C-]#Cc1cncc(SC)c1 | C | 364.5 |

C=Cc1cncc(C(N)=O)c1:

| ion formed | atom | deprotonation enthalpy (kcal/mol) |
| --- | --- | --- |
| C=Cc1cncc(C([NH-])=O)c1 | N | 348.4 |

C=Cc1cncc(S(C)(=O)=O)c1:

| ion formed | atom | deprotonation enthalpy (kcal/mol) |
| --- | --- | --- |
| C=Cc1cncc(S([CH2-])(=O)=O)c1 | C | 357.8 |

C=Cc1cncc(S)c1:

| ion formed | atom | deprotonation enthalpy (kcal/mol) |
| --- | --- | --- |
| C=Cc1cncc([S-])c1 | S | 332.8 |